# Computed heats of reaction (isolated molecules, 298.15 K, ±3 kJ/mol)

reaction	type	reaction enthalpy (kJ/mol)
O=S(=O)(O)Cc1ccncc1 + O[N+](=O)[O-] -> O=[N+]([O-])c1cc(CS(=O)(=O)O)ccn1 + O	nitration of the aromatic ring with nitric acid	-114.9
O=S(=O)(O)Cc1ccncc1 + ClCl -> O=S(=O)(O)C(Cl)c1ccncc1 + Cl	chlorination of a saturated carbon	-96.6
C=Cc1nc(CC)c[nH]1 + [H][H] -> CCc1c[nH]c(CC)n1	hydrogenation of the C=C bond	-116.7
C=Cc1nc(CC)c[nH]1 + Br -> CCc1c[nH]c(CCBr)n1	addition of hydrogen bromide to the C=C bond	-64.5